Computed reaction thermochemistry (isolated molecules, 298.15 K, ±1 kcal/mol)

reaction: type | reaction enthalpy (kcal/mol) | Gibbs energy of reaction (kcal/mol)
CSc1cccc(NC(=O)Cc2ccccc2)c1 + ClCl → CSc1cccc(NC(=O)C(Cl)c2ccccc2)c1 + Cl: chlorination of a saturated carbon | -26.3 | -25.4
CSc1cccc(NC(=O)Cc2ccccc2)c1 + O[N+](=O)[O-] → CSc1cc(NC(=O)Cc2ccccc2)ccc1[N+](=O)[O-] + O: nitration of the aromatic ring with nitric acid | -24.9 | -23.3
CSc1cccc(NC(=O)Cc2ccccc2)c1 + C → CSc1cccc(NC(C)=O)c1 + Cc1ccccc1: exchange of groups with methane | 3.9 | -0.3
CSc1cccc(NC(=O)Cc2ccccc2)c1 + O → CSc1cccc(N)c1 + O=C(O)Cc1ccccc1: hydrolysis of the C(=O)-N bond | 5.9 | 3.0
CSc1cccc(NC(=O)Cc2ccccc2)c1 + ClCl → O=C(Cc1ccccc1)Nc1cccc(SCCl)c1 + Cl: chlorination of a saturated carbon | -25.9 | -25.1
CSc1cccc(NC(=O)Cc2ccccc2)c1 + OO → CS(=O)c1cccc(NC(=O)Cc2ccccc2)c1 + O: oxidation of the sulfur atom with hydrogen peroxide | -50.5 | -49.0
CSc1cccc(NC(=O)Cc2ccccc2)c1 + ClCl → CSc1cc(Cl)cc(NC(=O)Cc2ccccc2)c1 + Cl: chlorination of the aromatic ring | -29.3 | -28.6
CSc1cccc(NC(=O)Cc2ccccc2)c1 + O[N+](=O)[O-] → CSc1cccc(NC(=O)Cc2ccccc2[N+](=O)[O-])c1 + O: nitration of the aromatic ring with nitric acid | -29.4 | -26.9